# Electron affinities of radicals (calculated, isolated molecules, 298.15 K, ±2 kJ/mol)

| radical | anion | electron affinity (kJ/mol) |
| --- | --- | --- |
| CP(C)c1cn[nH]c1[S] | CP(C)c1cn[nH]c1[S-] | 266 |
| CP(C)C1=C[N]N=C1 | CP(C)c1cn[n-]c1 | 290 |
| CP(C)C1=C(S)[N]N=C1 | CP(C)c1cn[n-]c1S | 293 |
| CP(C)c1ccccc1CC1=C(C#Cc2ccncc2)[N]N=C1 | CP(C)c1ccccc1Cc1cn[n-]c1C#Cc1ccncc1 | 336 |